Relaxed molecules, calculated positions (Å). Atoms in no particular order

21
C8H10N2O
H 1.846 -1.009 1.039
H 0.115 0.856 -3.470
H -0.537 0.419 1.972
C 0.203 1.158 -2.434
C 0.968 2.690 -0.943
H 0.587 2.343 1.141
C -0.341 0.369 -1.430
C -0.239 -1.443 0.998
H -0.854 -0.551 -1.673
C -0.219 0.782 -0.105
H 1.165 -1.434 2.605
H -1.877 -0.080 0.933
O -2.115 -2.133 0.010
H 1.438 -2.700 1.391
H 1.498 3.619 -0.773
N 0.854 2.305 -2.214
C 1.135 -1.668 1.539
C 0.457 1.972 0.133
H -2.445 -2.993 -0.259
C -0.793 -0.044 1.019
N -0.843 -2.464 0.522

SMILES: C/C(Cc1ccncc1)=N/O

19
C8H7NO3
H -0.017 -0.600 2.002
C -1.739 -0.242 -0.871
C 2.118 0.613 0.741
H 1.236 1.136 -1.698
C 0.760 0.298 0.205
H -1.018 0.685 -2.668
C -1.471 -0.603 0.443
H -2.238 -1.092 1.024
H 2.342 -0.821 2.324
H 3.439 0.575 2.399
C 0.468 0.649 -1.114
H 1.727 0.742 2.850
N -2.951 -1.074 -2.709
O -3.007 -0.498 -1.346
O 2.951 1.144 0.035
C 2.428 0.255 2.172
C -0.780 0.392 -1.657
O -4.025 -1.235 -3.113
C -0.221 -0.322 0.979

SMILES: CC(=O)c1ccc(ON=O)cc1

10
C3H3NO3
C 2.146 0.294 0.724
C 0.116 -0.047 -0.962
C 1.226 0.144 -0.037
O -2.480 -0.955 1.092
H 2.955 0.428 1.399
O -0.918 -0.882 -0.415
H -0.301 0.905 -1.276
H 0.433 -0.610 -1.837
N -1.693 -0.224 0.568
O -1.486 0.948 0.744

SMILES: C#CCO[N+](=O)[O-]